# Computed conformers (isolated molecules, atoms numbered as in the SMILES, hydrogens last, machine-learned potential, ±0.1 kcal/mol)

## CS[C@@]1(NCc2cnon2)CC[C@](O)(OC(F)(F)F)CN1

conformer: shape | relative energy (kcal/mol)
- 1: C1-S2-C3-N4 -72°; S2-C3-N4-C5 -50°; C3-N4-C5-C6 90°; N4-C5-C6-C7 -141°; C12-C13-O14-H33 -52°; S2 on C3 equatorial; N4 on C3 axial; O14 on C13 axial; O15 on C13 equatorial | 0.00
- 2: C1-S2-C3-N4 65°; S2-C3-N4-C5 68°; C3-N4-C5-C6 -172°; N4-C5-C6-C7 50°; C12-C13-O14-H33 179°; S2 on C3 axial; N4 on C3 equatorial; O14 on C13 equatorial; O15 on C13 axial | 0.80
- 3: C1-S2-C3-N4 -67°; S2-C3-N4-C5 -53°; C3-N4-C5-C6 140°; N4-C5-C6-C7 164°; C12-C13-O14-H33 174°; S2 on C3 axial; N4 on C3 equatorial; O14 on C13 equatorial; O15 on C13 axial; hydrogen bond N4-H···N10 2.22 Å | 1.02
- 4: C1-S2-C3-N4 83°; S2-C3-N4-C5 -51°; C3-N4-C5-C6 -169°; N4-C5-C6-C7 52°; C12-C13-O14-H33 -46°; S2 on C3 axial; N4 on C3 equatorial; O14 on C13 equatorial; O15 on C13 axial | 1.05
- 5: C1-S2-C3-N4 -64°; S2-C3-N4-C5 -165°; C3-N4-C5-C6 78°; N4-C5-C6-C7 -144°; C12-C13-O14-H33 176°; S2 on C3 axial; N4 on C3 equatorial; O14 on C13 equatorial; O15 on C13 axial | 3.17

## CS[C@@]1(NN)COCS[C@H]1P(C)C

- 1: C1-S2-C3-N4 49°; S2-C3-N4-N5 67°; C3-N4-N5-H18 -56°; S9-C10-P11-C12 -140°; S2 on C3 equatorial; N4 on C3 axial; P11 on C10 axial | 0.00
- 2: C1-S2-C3-N4 -51°; S2-C3-N4-N5 -170°; C3-N4-N5-H18 91°; S9-C10-P11-C12 -65° | 0.75
- 3: C1-S2-C3-N4 -174°; S2-C3-N4-N5 61°; C3-N4-N5-H18 -86°; S9-C10-P11-C12 34° | 1.42
- 4: C1-S2-C3-N4 -139°; S2-C3-N4-N5 -153°; C3-N4-N5-H18 -74°; S9-C10-P11-C12 -72°; S2 on C3 axial; N4 on C3 equatorial; P11 on C10 equatorial | 3.01
- 5: C1-S2-C3-N4 -156°; S2-C3-N4-N5 -66°; C3-N4-N5-H18 36°; S9-C10-P11-C12 -60° | 3.84